**Reaction energies, calculated (isolated molecules, 298.15 K, machine-learned potential, ±3 kJ/mol)**

{"reaction": "O=CCC(=O)C=CCc1ccccc1 + Cl ⇌ O=CCC(=O)C(Cl)CCc1ccccc1", "type": "addition of hydrogen chloride to the C=C bond", "delta_h_kj_per_mol": -50, "gibbs_energy_of_reaction_kj_per_mol": -3}
{"reaction": "O=CCC(=O)C=CCc1ccccc1 + C ⇌ C=O + CCC(=O)C=CCc1ccccc1", "type": "exchange of groups with methane", "delta_h_kj_per_mol": 36, "gibbs_energy_of_reaction_kj_per_mol": 30}
{"reaction": "O=CCC=CC(=O)CC(=O)O + NO ⇌ O=C(O)CC(=O)C=CCC=NO + O", "type": "oxime formation", "delta_h_kj_per_mol": -56, "gibbs_energy_of_reaction_kj_per_mol": -48}
{"reaction": "O=CCC=CC(=O)CC(=O)O + O ⇌ O=CCC(O)CC(=O)CC(=O)O", "type": "addition of water to the C=C bond", "delta_h_kj_per_mol": -53, "gibbs_energy_of_reaction_kj_per_mol": -1}